Effects of one substituent (computed, gas phase, 298.15 K, from a machine-learned potential, ±0.03 eV):

Addition of hydrogen cyanide to the carbonyl group with C#N:

substituent	molecule	product	reaction enthalpy (eV)
4-aminophenyl	CC(C)C(C=O)Cc1ccc(N)cc1	CC(C)C(Cc1ccc(N)cc1)C(O)C#N	-0.622
H	CC(C)C(C)C=O	CC(C)C(C)C(O)C#N	-0.565
2-furyl	CC(C)C(C=O)Cc1ccco1	CC(C)C(Cc1ccco1)C(O)C#N	-0.532
mercapto	CC(C)C(C=O)CS	CC(C)C(CS)C(O)C#N	-0.496
dihydroxyboryl	CC(C)C(C=O)CB(O)O	CC(C)C(CB(O)O)C(O)C#N	-0.442

Bond dissociation enthalpy:

substituent	molecule	product	bond dissociation enthalpy (eV)
amino	CC(=O)Oc1c[nH]c2cc(N)ccc12	CC(=O)Oc1c[nH]c2cc(N)c[c]c12 + [H]	4.931
hydroxymethyl	CC(=O)Oc1c[nH]c2cc(CO)ccc12	CC(=O)Oc1c[nH]c2cc(CO)c[c]c12 + [H]	4.933
hydroxy	CC(=O)Oc1c[nH]c2cc(O)ccc12	CC(=O)Oc1c[nH]c2cc(O)c[c]c12 + [H]	4.939
formyl	CC(=O)Oc1c[nH]c2cc(C=O)ccc12	CC(=O)Oc1c[nH]c2cc(C=O)c[c]c12 + [H]	4.950
methylsulfonyl	CC(=O)Oc1c[nH]c2cc(S(C)(=O)=O)ccc12	CC(=O)Oc1c[nH]c2cc(S(C)(=O)=O)c[c]c12 + [H]	4.957

Deprotonation enthalpy:

substituent	molecule	product	deprotonation enthalpy (eV)
methylsulfonyl	CS(=O)(=O)CNC(=O)OC[N+](=O)[O-]	CS(=O)(=O)C[N-]C(=O)OC[N+](=O)[O-]	14.363
hydroxymethyl	O=C(NCCO)OC[N+](=O)[O-]	O=C([N-]CCO)OC[N+](=O)[O-]	14.751
hydroxy	O=C(NCO)OC[N+](=O)[O-]	O=C([N-]CO)OC[N+](=O)[O-]	14.791
methylthio	CSCNC(=O)OC[N+](=O)[O-]	CSC[N-]C(=O)OC[N+](=O)[O-]	14.819
methyl	CCNC(=O)OC[N+](=O)[O-]	CC[N-]C(=O)OC[N+](=O)[O-]	15.084